Bond lengths and angles, calculated (isolated molecules, atoms numbered as in the SMILES, hydrogens last):

**CN[C@@]12CCC[C@H](CO)[C@@]1(O)NC[C@@H]2NOC(C)C**

| bond | length (Å) |
| --- | --- |
| C1-N2 | 1.452 |
| N2-C3 | 1.467 |
| C3-C4 | 1.521 |
| C4-C5 | 1.532 |
| C5-C6 | 1.532 |
| C6-C7 | 1.534 |
| C7-C8 | 1.516 |
| C8-O9 | 1.434 |
| C7-C10 | 1.525 |
| C10-O11 | 1.436 |
| C10-N12 | 1.444 |
| N12-C13 | 1.483 |
| C13-C14 | 1.554 |
| C14-N15 | 1.457 |
| N15-O16 | 1.440 |
| O16-C17 | 1.427 |
| C17-C18 | 1.515 |
| C17-C19 | 1.513 |
| C10-C3 | 1.540 |
| C14-C3 | 1.548 |
| C1-H20 | 1.088 |
| C1-H21 | 1.098 |
| C1-H22 | 1.090 |
| N2-H23 | 1.011 |
| C4-H24 | 1.087 |
| C4-H25 | 1.090 |
| C5-H26 | 1.091 |
| C5-H27 | 1.091 |
| C6-H28 | 1.090 |
| C6-H29 | 1.093 |
| C7-H30 | 1.091 |
| C8-H31 | 1.093 |
| C8-H32 | 1.093 |
| O9-H33 | 0.958 |
| O11-H34 | 0.965 |
| N12-H35 | 1.011 |
| C13-H36 | 1.090 |
| C13-H37 | 1.089 |
| C14-H38 | 1.089 |
| N15-H39 | 1.016 |
| C17-H40 | 1.095 |
| C18-H41 | 1.090 |
| C18-H42 | 1.090 |
| C18-H43 | 1.087 |
| C19-H44 | 1.090 |
| C19-H45 | 1.088 |
| C19-H46 | 1.089 |

| angle | value (degrees) |
| --- | --- |
| C1-N2-C3 | 115.6 |
| N2-C3-C4 | 109.9 |
| N2-C3-C10 | 107.4 |
| N2-C3-C14 | 110.0 |
| C4-C3-C10 | 109.3 |
| C4-C3-C14 | 118.8 |
| C10-C3-C14 | 100.7 |
| C3-C4-C5 | 109.4 |
| C4-C5-C6 | 112.9 |
| C5-C6-C7 | 112.3 |
| C6-C7-C8 | 113.0 |
| C6-C7-C10 | 108.4 |
| C8-C7-C10 | 113.7 |
| C7-C8-O9 | 109.7 |

**CN[C@@]12CCC[C@@H](Cl)C[C@@H](C(F)(F)F)[C@H]1CCC2**

| bond | length (Å) |
| --- | --- |
| C1-N2 | 1.457 |
| N2-C3 | 1.465 |
| C3-C4 | 1.537 |
| C4-C5 | 1.527 |
| C5-C6 | 1.535 |
| C6-C7 | 1.522 |
| C7-Cl8 | 1.808 |
| C7-C9 | 1.520 |
| C9-C10 | 1.537 |
| C10-C11 | 1.524 |
| C11-F12 | 1.341 |
| C11-F13 | 1.344 |
| C11-F14 | 1.339 |
| C10-C15 | 1.552 |
| C15-C16 | 1.537 |
| C16-C17 | 1.520 |
| C17-C18 | 1.524 |
| C15-C3 | 1.579 |
| C18-C3 | 1.561 |
| C1-H19 | 1.088 |
| C1-H20 | 1.097 |
| C1-H21 | 1.089 |
| N2-H22 | 1.010 |
| C4-H23 | 1.092 |
| C4-H24 | 1.095 |
| C5-H25 | 1.091 |
| C5-H26 | 1.092 |
| C6-H27 | 1.089 |
| C6-H28 | 1.092 |
| C7-H29 | 1.090 |
| C9-H30 | 1.087 |
| C9-H31 | 1.086 |
| C10-H32 | 1.096 |
| C15-H33 | 1.090 |
| C16-H34 | 1.089 |
| C16-H35 | 1.091 |
| C17-H36 | 1.089 |
| C17-H37 | 1.093 |
| C18-H38 | 1.093 |
| C18-H39 | 1.090 |

| angle | value (degrees) |
| --- | --- |
| C1-N2-C3 | 115.0 |
| N2-C3-C4 | 109.5 |
| N2-C3-C15 | 112.3 |
| N2-C3-C18 | 112.7 |
| C4-C3-C15 | 111.3 |
| C4-C3-C18 | 107.7 |
| C15-C3-C18 | 103.0 |
| C3-C4-C5 | 118.8 |
| C4-C5-C6 | 115.3 |
| C5-C6-C7 | 115.1 |
| C6-C7-Cl8 | 108.1 |
| C6-C7-C9 | 117.3 |
| Cl8-C7-C9 | 106.5 |
| C7-C9-C10 | 113.9 |

**CN[C@@]12CCC[C@@H](Cl)C[C@H](C(F)(F)F)[C@H]1CCC2**

| bond | length (Å) |
| --- | --- |
| C1-N2 | 1.457 |
| N2-C3 | 1.468 |
| C3-C4 | 1.538 |
| C4-C5 | 1.539 |
| C5-C6 | 1.529 |
| C6-C7 | 1.515 |
| C7-Cl8 | 1.805 |
| C7-C9 | 1.519 |
| C9-C10 | 1.544 |
| C10-C11 | 1.518 |
| C11-F12 | 1.340 |
| C11-F13 | 1.336 |
| C11-F14 | 1.345 |
| C10-C15 | 1.536 |
| C15-C16 | 1.541 |
| C16-C17 | 1.546 |
| C17-C18 | 1.533 |
| C15-C3 | 1.553 |
| C18-C3 | 1.541 |
| C1-H19 | 1.088 |
| C1-H20 | 1.089 |
| C1-H21 | 1.095 |
| N2-H22 | 1.011 |
| C4-H23 | 1.094 |
| C4-H24 | 1.091 |
| C5-H25 | 1.094 |
| C5-H26 | 1.091 |
| C6-H27 | 1.087 |
| C6-H28 | 1.091 |
| C7-H29 | 1.089 |
| C9-H30 | 1.089 |
| C9-H31 | 1.088 |
| C10-H32 | 1.092 |
| C15-H33 | 1.095 |
| C16-H34 | 1.090 |
| C16-H35 | 1.087 |
| C17-H36 | 1.088 |
| C17-H37 | 1.090 |
| C18-H38 | 1.092 |
| C18-H39 | 1.089 |

| angle | value (degrees) |
| --- | --- |
| C1-N2-C3 | 115.7 |
| N2-C3-C4 | 110.8 |
| N2-C3-C15 | 109.0 |
| N2-C3-C18 | 112.6 |
| C4-C3-C15 | 115.7 |
| C4-C3-C18 | 109.6 |
| C15-C3-C18 | 98.8 |
| C3-C4-C5 | 119.7 |
| C4-C5-C6 | 120.4 |
| C5-C6-C7 | 115.9 |
| C6-C7-Cl8 | 107.6 |
| C6-C7-C9 | 115.7 |
| Cl8-C7-C9 | 109.1 |
| C7-C9-C10 | 115.0 |

**CN[C@@]12CCC[C@H](Cl)C[C@@H](C(F)(F)F)[C@H]1CCC2**

| bond | length (Å) |
| --- | --- |
| C1-N2 | 1.457 |
| N2-C3 | 1.473 |
| C3-C4 | 1.530 |
| C4-C5 | 1.532 |
| C5-C6 | 1.533 |
| C6-C7 | 1.521 |
| C7-Cl8 | 1.806 |
| C7-C9 | 1.522 |
| C9-C10 | 1.537 |
| C10-C11 | 1.514 |
| C11-F12 | 1.343 |
| C11-F13 | 1.344 |
| C11-F14 | 1.336 |
| C10-C15 | 1.550 |
| C15-C16 | 1.541 |
| C16-C17 | 1.547 |
| C17-C18 | 1.538 |
| C15-C3 | 1.557 |
| C18-C3 | 1.541 |
| C1-H19 | 1.095 |
| C1-H20 | 1.088 |
| C1-H21 | 1.089 |
| N2-H22 | 1.010 |
| C4-H23 | 1.093 |
| C4-H24 | 1.094 |
| C5-H25 | 1.091 |
| C5-H26 | 1.092 |
| C6-H27 | 1.090 |
| C6-H28 | 1.092 |
| C7-H29 | 1.089 |
| C9-H30 | 1.087 |
| C9-H31 | 1.089 |
| C10-H32 | 1.092 |
| C15-H33 | 1.094 |
| C16-H34 | 1.086 |
| C16-H35 | 1.090 |
| C17-H36 | 1.090 |
| C17-H37 | 1.088 |
| C18-H38 | 1.088 |
| C18-H39 | 1.092 |

| angle | value (degrees) |
| --- | --- |
| C1-N2-C3 | 116.1 |
| N2-C3-C4 | 109.8 |
| N2-C3-C15 | 110.7 |
| N2-C3-C18 | 111.2 |
| C4-C3-C15 | 116.0 |
| C4-C3-C18 | 110.5 |
| C15-C3-C18 | 98.3 |
| C3-C4-C5 | 118.4 |
| C4-C5-C6 | 116.1 |
| C5-C6-C7 | 114.8 |
| C6-C7-Cl8 | 107.2 |
| C6-C7-C9 | 116.5 |
| Cl8-C7-C9 | 110.1 |
| C7-C9-C10 | 113.1 |